# Reaction energies, calculated (isolated molecules, 298.15 K, ±0.7 kcal/mol)

reaction: heat of reaction (kcal/mol) | ΔG (kcal/mol)
- OCNc1cccc(Cl)c1 + hydrogen bromide, Br ⇌ OCNc1cccc(Br)c1 + hydrogen chloride, Cl: -1.0 | -0.8
- O=[N+]([O-])c1ccc(NCO)cc1Br + water, O ⇌ OCNc1cccc(Br)c1 + nitric acid, O[N+](=O)[O-]: 24.7 | 23.4
- O=CNc1cccc(C(F)(F)F)c1 + hydrogen, [H][H] ⇌ OCNc1cccc(C(F)(F)F)c1: -4.7 | 3.7
- OCNc1cccc(C(F)(F)F)c1Cl + hydrogen chloride, Cl ⇌ OCNc1cccc(C(F)(F)F)c1 + chlorine, ClCl: 27.4 | 26.5